**Enthalpies of isomers (calculated, gas phase, 298.15 K)**

**C10H15F3OS (±0.7 kcal/mol)**

isomer	enthalpy above the lowest of these (kcal/mol)
FC(F)(F)O[C@H]1CC[C@H]2CCCC[C@@H]2S1	0.0
C[C@]12CCC[C@@]1(OC(F)(F)F)CCCS2	2.9
C=C[C@H](S/C=C\OC(F)(F)F)C(C)(C)C	39.5

**C10H14N8O3S (±0.3 kcal/mol)**

isomer	enthalpy above the lowest of these (kcal/mol)
CS(=O)(=O)c1ncncc1C(=O)[C@H](NN)[C@H](N)n1cncn1	0.0
CS(=O)(=O)c1ncncc1C(=O)[C@H](NN)[C@@H](N)n1cncn1	2.0

**C9H13O5P (±0.7 kcal/mol)**

isomer	enthalpy above the lowest of these (kcal/mol)
COc1ccc(CO[P@](=O)(O)OC)cc1	0.0
COP(=O)(OC)OCOc1ccccc1	8.0